Proton affinities (calculated, isolated molecules, 298.15 K, machine-learned potential, ±0.02 eV)

CS(=O)(=O)c1ccnc(-c2ccccc2)c1:

ion formed	atom	proton affinity (eV)
CS(=O)(=O)c1cc[nH+]c(-c2ccccc2)c1	N	9.585
CS(=O)(=[OH+])c1ccnc(-c2ccccc2)c1	O	8.398

Nc1cccc(Cl)c1:

ion formed	atom	proton affinity (eV)
[NH3+]c1cccc(Cl)c1	N	8.919

CC(C)c1cc2cccc(S)c2[nH]1:

ion formed	atom	proton affinity (eV)
CC(C)c1cc2cccc([SH2+])c2[nH]1	S	8.309

C1CCc2onnc2C1:

ion formed	atom	proton affinity (eV)
C1CCc2on[nH+]c2C1	N	8.809
C1CCc2o[nH+]nc2C1	N	8.550

CCOC(=O)C(N)C=O:

ion formed	atom	proton affinity (eV)
CCOC(=O)C([NH3+])C=O	N	9.442
CCOC(=[OH+])C(N)C=O	O	8.960

O=Cc1ccc(-c2ccccc2)cn1:

ion formed	atom	proton affinity (eV)
O=Cc1ccc(-c2ccccc2)c[nH+]1	N	9.645
[OH+]=Cc1ccc(-c2ccccc2)cn1	O	8.979

NC(S)CCc1ccccc1:

ion formed	atom	proton affinity (eV)
[NH3+]C(S)CCc1ccccc1	N	9.654